Computed geometry of O=C(O)c1cnn(CCCc2cccc(C(=O)N[C@H]3C[C@@H]3Br)c2)c1, C17H18BrN3O3 (gas phase, Å, at the energy minimum)

42
C17H18BrN3O3
C -1.03 2.55 1.93
N -1.66 2.05 -0.03
H 0.22 0.01 4.51
C -1.36 0.88 0.53
H 0.25 -5.45 2.10
H -0.32 1.69 -3.56
C -0.42 0.18 2.77
O -0.26 -1.00 2.55
H 1.59 3.28 -0.72
C 1.40 -0.58 -0.79
C 0.79 -4.04 0.48
H -1.37 -3.79 0.03
C -0.02 -4.51 1.66
H -2.27 1.35 -1.86
C 0.80 0.17 -1.80
Br -0.90 -6.19 -0.58
O -0.12 0.73 3.96
H 1.57 -4.69 0.11
N -1.47 3.10 0.81
H -3.06 2.84 -1.33
C 0.06 2.37 -2.79
H -1.44 -0.05 -0.00
C 0.84 1.56 -1.78
H 0.28 -0.35 -2.60
O 1.22 -2.69 -1.88
H -0.74 3.95 -1.53
C 2.18 1.45 0.23
C 1.55 2.20 -0.75
H 0.73 3.07 -3.29
C 2.10 0.06 0.23
C -0.93 1.15 1.82
C -2.10 2.32 -1.39
C -1.10 3.16 -2.18
C 1.23 -2.06 -0.83
N 1.06 -2.64 0.39
H -0.38 -3.75 2.34
H 2.58 -0.52 1.00
C -0.61 -4.52 0.29
H -0.80 3.17 2.78
H -1.65 3.65 -2.99
H 0.81 -2.06 1.17
H 2.74 1.96 1.01

Rotational constants (GHz): 0.324, 0.105, 0.095